Isomers of C15H23BrN3O2P, computed (isolated molecules, 298.15 K, machine-learned potential, ±0.014 eV)

| isomer | ΔH relative to the lowest isomer listed (eV) |
| --- | --- |
| CP(C)CN(c1cccnc1)[C@@](C)(Br)[C@@H]1CC[C@@H]([N+](=O)[O-])C1 | 0.000 |
| CP(C)CN(c1cccnc1)[C@@](C)(Br)[C@H]1CC[C@@H]([N+](=O)[O-])C1 | 0.011 |
| CP(C)CN(c1cccnc1)[C@@](C)(Br)[C@@H]1CC[C@H]([N+](=O)[O-])C1 | 0.041 |
| CP(C)CN(c1cccnc1)[C@@](C)(Br)[C@H]1CC[C@H]([N+](=O)[O-])C1 | 0.106 |